Calculated vibrations (gas phase, harmonic)

**N#C[C@@H]1C[C@@H]2C[C@](CCO)(NC(=O)C3CCCC3)CC[C@H]2N1, C17H27N3O2**

Vibrational wavenumbers, cm⁻¹: 5, 10, 25, 42, 63, 73, 91, 138, 154, 173, 186, 203, 211, 240, 245, 260, 262, 285, 294, 327, 336, 344, 393, 429, 458, 487, 499, 502, 542, 546, 581, 587, 618, 654, 662, 681, 708, 742, 769, 786, 816, 824, 833, 860, 877, 889, 901, 917, 921, 942, 948, 959, 968, 976, 996, 1013, 1029, 1031, 1044, 1048, 1069, 1093, 1097, 1098, 1116, 1129, 1138, 1148, 1150, 1178, 1189, 1194, 1205, 1222, 1239, 1244, 1254, 1264, 1276, 1279, 1287, 1301, 1305, 1320, 1326, 1330, 1335, 1341, 1343, 1346, 1356, 1367, 1375, 1386, 1390, 1408, 1412, 1415, 1420, 1454, 1472, 1478, 1487, 1490, 1496, 1499, 1500, 1505, 1506, 1512, 1519, 1550, 1719, 2291, 2984, 3012, 3014, 3017, 3026, 3029, 3035, 3036, 3037, 3049, 3057, 3065, 3066, 3068, 3076, 3089, 3092, 3099, 3102, 3105, 3110, 3126, 3129, 3171, 3508, 3624, 3700
Zero-point energy: 272.6 kcal/mol
Entropy at 298.15 K (vibrations below 60 cm^-1 counted as 60): 622.5 J/(mol K)
Rotational constants (GHz): 0.550, 0.131, 0.123

**N#C[C@@H]1C[C@@H]2C[C@@H](S(=O)(=O)[C@H]3CCC[C@H]4CCO[C@H]4C3)O[C@H]2C1, C17H25NO4S**

Vibrational wavenumbers, cm⁻¹: 5, 17, 30, 35, 66, 72, 110, 115, 149, 164, 193, 222, 232, 240, 248, 254, 268, 286, 310, 333, 336, 380, 399, 407, 452, 456, 476, 509, 536, 541, 567, 584, 597, 615, 640, 675, 716, 731, 763, 784, 801, 850, 852, 865, 889, 916, 926, 935, 940, 965, 973, 986, 992, 1002, 1008, 1026, 1028, 1048, 1050, 1069, 1084, 1095, 1107, 1135, 1140, 1140, 1142, 1154, 1167, 1172, 1177, 1186, 1204, 1219, 1229, 1234, 1250, 1251, 1266, 1274, 1277, 1295, 1298, 1303, 1315, 1317, 1318, 1323, 1326, 1346, 1351, 1355, 1362, 1370, 1381, 1390, 1392, 1399, 1402, 1411, 1418, 1422, 1432, 1488, 1490, 1493, 1497, 1499, 1506, 1511, 1512, 1526, 2289, 2975, 2980, 2993, 3021, 3024, 3031, 3038, 3051, 3051, 3055, 3062, 3065, 3069, 3071, 3075, 3079, 3088, 3092, 3096, 3111, 3113, 3122, 3132, 3136, 3145
Zero-point energy: 258.7 kcal/mol
Entropy at 298.15 K (vibrations below 60 cm^-1 counted as 60): 624.0 J/(mol K)
Rotational constants (GHz): 0.522, 0.109, 0.105

**N#C[C@@H]1C[C@@H]2C[C@H](S(=O)(=O)[C@H]3CCC[C@@H]4CCO[C@H]4C3)O[C@@H]2C1, C17H25NO4S**

Vibrational wavenumbers, cm⁻¹: 17, 25, 43, 52, 68, 74, 100, 126, 128, 153, 175, 198, 222, 227, 241, 263, 271, 294, 307, 328, 334, 348, 357, 407, 461, 467, 480, 526, 536, 538, 551, 608, 630, 640, 654, 698, 707, 751, 767, 805, 833, 841, 854, 855, 871, 900, 905, 922, 948, 957, 971, 997, 1012, 1018, 1022, 1041, 1044, 1047, 1053, 1073, 1086, 1094, 1100, 1104, 1110, 1118, 1139, 1150, 1161, 1168, 1189, 1202, 1209, 1213, 1234, 1245, 1259, 1260, 1266, 1277, 1292, 1295, 1303, 1314, 1317, 1322, 1326, 1327, 1332, 1341, 1348, 1357, 1364, 1367, 1372, 1381, 1386, 1386, 1391, 1395, 1395, 1411, 1424, 1488, 1492, 1498, 1498, 1503, 1508, 1509, 1512, 1525, 2292, 2946, 2998, 3024, 3037, 3044, 3044, 3047, 3052, 3053, 3061, 3065, 3067, 3070, 3070, 3076, 3082, 3083, 3088, 3102, 3105, 3114, 3130, 3130, 3134, 3138
Zero-point energy: 258.8 kcal/mol
Entropy at 298.15 K (vibrations below 60 cm^-1 counted as 60): 626.9 J/(mol K)
Rotational constants (GHz): 0.448, 0.126, 0.125

**N#C[C@@H]1C[C@@H]2C[C@H](S(=O)(=O)[C@H]3CCC[C@@H]4CCO[C@H]4C3)O[C@H]2C1, C17H25NO4S**

Vibrational wavenumbers, cm⁻¹: 15, 23, 39, 49, 62, 77, 83, 124, 148, 152, 174, 205, 222, 236, 246, 250, 267, 286, 298, 321, 333, 346, 381, 420, 451, 454, 506, 517, 537, 563, 564, 596, 606, 621, 626, 684, 686, 717, 773, 785, 801, 840, 847, 857, 881, 908, 919, 937, 940, 964, 967, 990, 996, 1001, 1015, 1022, 1027, 1042, 1064, 1083, 1094, 1096, 1115, 1131, 1135, 1141, 1155, 1160, 1166, 1168, 1177, 1187, 1190, 1204, 1238, 1240, 1245, 1261, 1271, 1273, 1286, 1290, 1294, 1303, 1309, 1316, 1322, 1326, 1329, 1341, 1347, 1356, 1358, 1368, 1381, 1386, 1393, 1396, 1403, 1415, 1418, 1428, 1431, 1490, 1499, 1499, 1501, 1506, 1506, 1508, 1512, 1539, 2290, 2952, 3007, 3007, 3016, 3023, 3039, 3043, 3044, 3046, 3049, 3068, 3071, 3073, 3076, 3077, 3085, 3087, 3088, 3093, 3101, 3108, 3115, 3135, 3144, 3147
Zero-point energy: 258.6 kcal/mol
Entropy at 298.15 K (vibrations below 60 cm^-1 counted as 60): 629.0 J/(mol K)
Rotational constants (GHz): 0.580, 0.109, 0.102

**N#C[C@@H]1C[C@@H]2CCC[C@]21NC(=O)c1ncc[nH]1, C12H14N4O**

Vibrational wavenumbers, cm⁻¹: 28, 52, 74, 98, 107, 129, 155, 201, 214, 220, 282, 300, 362, 384, 440, 482, 502, 527, 541, 579, 606, 616, 666, 668, 702, 752, 763, 796, 804, 828, 857, 876, 878, 906, 923, 936, 954, 993, 1001, 1019, 1044, 1062, 1085, 1097, 1120, 1132, 1156, 1177, 1179, 1190, 1220, 1230, 1243, 1247, 1262, 1283, 1308, 1320, 1327, 1330, 1365, 1413, 1436, 1480, 1490, 1502, 1506, 1510, 1522, 1546, 1596, 1742, 2290, 3021, 3068, 3072, 3078, 3092, 3102, 3114, 3130, 3153, 3157, 3264, 3290, 3584, 3654
Zero-point energy: 159.3 kcal/mol
Entropy at 298.15 K (vibrations below 60 cm^-1 counted as 60): 503.8 J/(mol K)
Rotational constants (GHz): 0.776, 0.355, 0.307